Conformers of C[C@H](CO)[C@@H](C)c1ccncn1, computed (isolated molecules, atoms numbered as in the SMILES, hydrogens last, ±0.1 kcal/mol):

conformer: shape | ΔE (kcal/mol)
1: C1-C2-C3-O4 -175°; C2-C3-O4-H19 77°; C1-C2-C5-C6 -59°; C2-C5-C7-C8 -97°; hydrogen bond O4-H···N12 2.07 Å | 0.00
2: C1-C2-C3-O4 169°; C2-C3-O4-H19 48°; C1-C2-C5-C6 81°; C2-C5-C7-C8 108°; hydrogen bond O4-H···N12 1.90 Å | 1.81
3: C1-C2-C3-O4 -180°; C2-C3-O4-H19 -69°; C1-C2-C5-C6 -61°; C2-C5-C7-C8 92° | 2.49
4: C1-C2-C3-O4 -65°; C2-C3-O4-H19 -78°; C1-C2-C5-C6 178°; C2-C5-C7-C8 118° | 3.12
5: C1-C2-C3-O4 57°; C2-C3-O4-H19 68°; C1-C2-C5-C6 -179°; C2-C5-C7-C8 119° | 3.40